Isomers (computed, isolated molecules, 298.15 K):

C11H15NO2 (±0.6 kcal/mol):

| isomer | ΔH relative to the lowest isomer listed (kcal/mol) |
| --- | --- |
| CC[C@H](Cc1ccncc1)OC(C)=O | 0.0 |
| COC(=O)c1ccnc(C(C)(C)C)c1 | 0.9 |
| COC(=O)c1cccnc1C(C)(C)C | 7.8 |
| COCC/C(O)=C/c1ccc(N)cc1 | 25.9 |

C10H7F3N2O3 (±0.3 kcal/mol):

| isomer | ΔH relative to the lowest isomer listed (kcal/mol) |
| --- | --- |
| O=C1N[C@H]([N+](=O)[O-])[C@H]1c1ccc(C(F)(F)F)cc1 | 0.0 |
| O=C1N[C@H]([N+](=O)[O-])[C@@H]1c1ccc(C(F)(F)F)cc1 | 0.3 |

C11H12O2 (±0.6 kcal/mol):

| isomer | ΔH relative to the lowest isomer listed (kcal/mol) |
| --- | --- |
| CC(C)c1ccc2cc(O)oc2c1 | 0.0 |
| CCC(=O)C(=O)Cc1ccccc1 | 2.0 |
| Cc1ccc(CC(=O)CC=O)cc1 | 3.6 |
| C=Cc1cccc(CC(=O)OC)c1 | 4.4 |
| Cc1ccc(CC(C=O)C=O)cc1 | 10.3 |
| O=C(/C=C/CO)Cc1ccccc1 | 15.9 |
| CO/C=C/C(=O)Cc1ccccc1 | 19.3 |
| CC(=O)/C(=C/c1ccco1)C1CC1 | 42.6 |